**Enthalpies of isomers (calculated, isolated molecules, 298.15 K, machine-learned potential, ±0.4 kcal/mol)**

C12H14O3

isomer	ΔH relative to the lowest isomer listed (kcal/mol)
CO[C@H]1C(=O)OC[C@@H]1Cc1ccccc1	0.2
CO[C@H]1C(=O)OC[C@H]1Cc1ccccc1	0.0

C7H8ClFN2

isomer	ΔH relative to the lowest isomer listed (kcal/mol)
CN(C)c1ccc(Cl)c(F)n1	10.1
CC(C)c1nc(F)ncc1Cl	0.0